Conformers, computed (isolated molecules, atoms numbered as in the SMILES, hydrogens last, ±0.1 kcal/mol):

**CN(C)[C@H]1C[C@H](S)[C@H](C(N)=O)CO1**

conformer: shape, relative energy (kcal/mol)
- 1: C1-N2-C4-C5 172°; C5-C6-S7-H24 165°; C6-C8-C9-N10 -146°; C8-C9-N10-H26 12°; N2 on C4 equatorial; S7 on C6 axial; C9 on C8 equatorial, 0.00
- 2: C1-N2-C4-C5 169°; C5-C6-S7-H24 178°; C6-C8-C9-N10 59°; C8-C9-N10-H26 172°; N2 on C4 equatorial; S7 on C6 axial; C9 on C8 equatorial, 0.97
- 3: C1-N2-C4-C5 171°; C5-C6-S7-H24 -83°; C6-C8-C9-N10 65°; C8-C9-N10-H26 -169°; N2 on C4 equatorial; S7 on C6 axial; C9 on C8 equatorial, 1.56
- 4: C1-N2-C4-C5 169°; C5-C6-S7-H24 -48°; C6-C8-C9-N10 -70°; C8-C9-N10-H26 173°; N2 on C4 equatorial; S7 on C6 axial; C9 on C8 equatorial, 2.19
- 5: C1-N2-C4-C5 56°; C5-C6-S7-H24 164°; C6-C8-C9-N10 -146°; C8-C9-N10-H26 13°; N2 on C4 equatorial; S7 on C6 axial; C9 on C8 equatorial, 2.24

**CN(C)[C@H]1C[C@H](S)[C@@H](C(N)=O)CO1**

- 1: C1-N2-C4-C5 54°; C5-C6-S7-H24 66°; C6-C8-C9-N10 -125°; C8-C9-N10-H26 173°; N2 on C4 axial; S7 on C6 equatorial; C9 on C8 equatorial, 0.00
- 2: C1-N2-C4-C5 54°; C5-C6-S7-H24 57°; C6-C8-C9-N10 102°; C8-C9-N10-H26 -175°; N2 on C4 equatorial; S7 on C6 axial; C9 on C8 axial; hydrogen bond N10-H···O13 2.03 Å, 0.28
- 3: C1-N2-C4-C5 171°; C5-C6-S7-H24 -57°; C6-C8-C9-N10 -179°; C8-C9-N10-H26 5°; N2 on C4 equatorial; S7 on C6 axial; C9 on C8 axial, 0.46
- 4: C1-N2-C4-C5 179°; C5-C6-S7-H24 -68°; C6-C8-C9-N10 55°; C8-C9-N10-H26 -16°; N2 on C4 axial; S7 on C6 equatorial; C9 on C8 equatorial, 0.79
- 5: C1-N2-C4-C5 174°; C5-C6-S7-H24 -169°; C6-C8-C9-N10 85°; C8-C9-N10-H26 -172°; hydrogen bond N10-H···O13 2.26 Å, 1.90

**CN(C)[C@H]1C[C@@H](S)[C@H](C(N)=O)CO1**

- 1: C1-N2-C4-C5 -62°; C5-C6-S7-H24 52°; C6-C8-C9-N10 128°; C8-C9-N10-H26 -172°; N2 on C4 equatorial; S7 on C6 equatorial; C9 on C8 equatorial, 0.00
- 2: C1-N2-C4-C5 -61°; C5-C6-S7-H24 -65°; C6-C8-C9-N10 123°; C8-C9-N10-H26 -172°; N2 on C4 equatorial; S7 on C6 equatorial; C9 on C8 equatorial, 0.77
- 3: C1-N2-C4-C5 -62°; C5-C6-S7-H24 77°; C6-C8-C9-N10 3°; C8-C9-N10-H26 29°; N2 on C4 equatorial; S7 on C6 equatorial; C9 on C8 equatorial, 1.73
- 4: C1-N2-C4-C5 74°; C5-C6-S7-H24 -167°; C6-C8-C9-N10 147°; C8-C9-N10-H26 -14°; N2 on C4 equatorial; S7 on C6 equatorial; C9 on C8 equatorial, 2.41
- 5: C1-N2-C4-C5 72°; C5-C6-S7-H24 53°; C6-C8-C9-N10 127°; C8-C9-N10-H26 -172°; N2 on C4 equatorial; S7 on C6 equatorial; C9 on C8 equatorial, 2.98